Calculated effects of one substituent (gas phase, 298.15 K, ±3 kJ/mol):

Bond dissociation enthalpy:

substituent  molecule                   product                            bond dissociation enthalpy (kJ/mol)
benzyl       C=CN1CCOC(Cc2ccccc2)C1     C=CN1CCO[C](Cc2ccccc2)C1 + [H]     402
formyl       C=CN1CCOC(C=O)C1           C=CN1CCO[C](C=O)C1 + [H]           349
ethyl        C=CN1CCOC(CC)C1            C=CN1CCO[C](CC)C1 + [H]            404
bromo        C=CN1CCOC(Br)C1            C=CN1CCO[C](Br)C1 + [H]            410
carbamoyl    C=CN1CCOC(C(N)=O)C1        C=CN1CCO[C](C(N)=O)C1 + [H]        377
acetoxy      C=CN1CCOC(OC(C)=O)C1       C=CN1CCO[C](OC(C)=O)C1 + [H]       415
methoxy      C=CN1CCOC(OC)C1            C=CN1CCO[C](OC)C1 + [H]            399
tert-butyl   C=CN1CCOC(C(C)(C)C)C1      C=CN1CCO[C](C(C)(C)C)C1 + [H]      401
nitro        C=CN1CCOC([N+](=O)[O-])C1  C=CN1CCO[C]([N+](=O)[O-])C1 + [H]  389
fluoro       C=CN1CCOC(F)C1             C=CN1CCO[C](F)C1 + [H]             415
ethynyl      C#CC1CN(C=C)CCO1           C#C[C]1CN(C=C)CCO1 + [H]           363
isopropyl    C=CN1CCOC(C(C)C)C1         C=CN1CCO[C](C(C)C)C1 + [H]         403

substituent          molecule              product                       bond dissociation enthalpy (kJ/mol)
acetamido            CC(=O)Nc1ncccc1C      CC(=O)Nc1nc[c]cc1C + [H]      476
chloro               Cc1cccnc1Cl           Cc1c[c]cnc1Cl + [H]           477
acetoxy              CC(=O)Oc1ncccc1C      CC(=O)Oc1nc[c]cc1C + [H]      477
methoxy              COc1ncccc1C           COc1nc[c]cc1C + [H]           478
methylsulfonyl       Cc1cccnc1S(C)(=O)=O   Cc1c[c]cnc1S(C)(=O)=O + [H]   476
tert-butyl           Cc1cccnc1C(C)(C)C     Cc1c[c]cnc1C(C)(C)C + [H]     473
carboxymethyl        Cc1cccnc1CC(=O)O      Cc1c[c]cnc1CC(=O)O + [H]      478
methylperoxy         COOc1ncccc1C          COOc1nc[c]cc1C + [H]          479
methylthio           CSc1ncccc1C           CSc1nc[c]cc1C + [H]           476
azido                Cc1cccnc1N=[N+]=[N-]  Cc1c[c]cnc1N=[N+]=[N-] + [H]  478
methyl               Cc1cccnc1C            Cc1c[c]cnc1C + [H]            474
dimethoxyphosphoryl  COP(=O)(OC)c1ncccc1C  COP(=O)(OC)c1nc[c]cc1C + [H]  473

Hydration of the carbonyl group with O:

substituent     molecule                    product                       reaction enthalpy (kJ/mol)
methylsulfonyl  CS(=O)(=O)CC(=O)COC(F)(F)F  CS(=O)(=O)CC(O)(O)COC(F)(F)F  -47
cyano           N#CCC(=O)COC(F)(F)F         N#CCC(O)(O)COC(F)(F)F         -42
2-thienyl       O=C(COC(F)(F)F)Cc1cccs1     OC(O)(COC(F)(F)F)Cc1cccs1     -36
fluoromethyl    O=C(CCF)COC(F)(F)F          OC(O)(CCF)COC(F)(F)F          -40
H               CC(=O)COC(F)(F)F            CC(O)(O)COC(F)(F)F            -32
amino           NCC(=O)COC(F)(F)F           NCC(O)(O)COC(F)(F)F           -45